Computed reaction thermochemistry (gas phase, 298.15 K, machine-learned potential, ±2 kJ/mol)

reaction	type	reaction enthalpy (kJ/mol)
C=CC1CCC(Br)C1 + Cl (hydrogen chloride) → ClCCC1CCC(Br)C1	addition of hydrogen chloride to the C=C bond	-62.9
C=CC1CCC(Br)C1 + Br (hydrogen bromide) → BrCCC1CCC(Br)C1	addition of hydrogen bromide to the C=C bond	-72.3
C=CC1CCC(Br)C1 + C (methane) → C=C (ethylene) + CC1CCC(Br)C1	exchange of groups with methane	22.1
C=CC1CCC(Br)C1 + Cl (hydrogen chloride) → C=CC1CCC(Cl)C1 + Br (hydrogen bromide)	exchange of bromine for chlorine	8.0
C=CC1CCC(Br)C1 → C=CC1C=CCC1 + Br (hydrogen bromide)	loss of hydrogen bromide	68.8
C=CC1CCC(Br)C1 + Cl (hydrogen chloride) → CC(Cl)C1CCC(Br)C1	addition of hydrogen chloride to the C=C bond	-78.2
C=CC1CCC(Br)C1 + O (water) → CC(O)C1CCC(Br)C1	addition of water to the C=C bond	-52.9
C=CC1CCC(Br)C1 + C=CC=C (1,3-butadiene) → BrC1CCC(C2CC=CCC2)C1	Diels-Alder reaction with 1,3-butadiene	-165.2